Geometry and vibrations, calculated (isolated molecules, Å, at the energy minimum)

OB(O)C[C@H](c1cccnn1)[C@H]1NC[C@@H]2CCC[C@@]21Cl, C13H19BClN3O2

Frequencies (harmonic, cm-1): 24, 34, 44, 66, 73, 89, 132, 146, 185, 200, 214, 216, 239, 262, 272, 300, 366, 379, 405, 432, 454, 478, 498, 518, 536, 583, 600, 623, 643, 648, 670, 695, 765, 779, 798, 817, 838, 862, 868, 886, 900, 928, 941, 954, 957, 978, 1006, 1009, 1022, 1035, 1042, 1050, 1067, 1073, 1084, 1110, 1127, 1134, 1151, 1157, 1165, 1181, 1195, 1199, 1203, 1210, 1236, 1263, 1268, 1289, 1306, 1310, 1314, 1337, 1341, 1345, 1354, 1367, 1370, 1393, 1410, 1429, 1444, 1457, 1473, 1477, 1485, 1496, 1506, 1511, 1602, 1632, 2975, 3018, 3023, 3029, 3040, 3050, 3055, 3084, 3097, 3104, 3109, 3121, 3127, 3194, 3209, 3227, 3481, 3505, 3852
Zero-point energy: 850.7 kJ/mol
Entropy at 298.15 K (vibrations below 60 cm^-1 counted as 60): 573.1 J/(mol K)
Rotational constants (GHz): 0.455, 0.233, 0.178

39
OB(O)C[C@H](c1cccnn1)[C@H]1NC[C@@H]2CCC[C@@]21Cl
O -4.1565 1.3792 0.7392
B -3.2291 1.1757 -0.2467
O -3.4512 1.7165 -1.4660
C -1.9549 0.3304 0.1834
C -0.7078 0.4065 -0.7156
C -0.9147 -0.3985 -1.9800
C -0.4262 -1.6967 -2.1723
C -0.7339 -2.3238 -3.3546
C -1.5047 -1.6174 -4.2779
N -1.9498 -0.3879 -4.0633
N -1.6472 0.2112 -2.9118
C 0.5544 -0.0200 0.0207
N 1.7275 -0.0086 -0.8488
C 2.8560 -0.1924 0.0674
C 2.4958 0.5248 1.3808
C 2.6952 -0.2444 2.6881
C 1.5767 0.2839 3.5839
C 0.3775 0.3174 2.6352
C 0.9619 0.7707 1.2889
Cl 0.6592 2.5352 1.0466
H -4.9011 1.8831 0.4032
H -2.8073 1.4201 -2.1368
H -1.6980 0.6878 1.1814
H -2.2457 -0.7175 0.3180
H -0.5698 1.4430 -1.0329
H 0.1887 -2.1730 -1.4252
H -0.3885 -3.3229 -3.5763
H -1.7810 -2.0445 -5.2314
H 0.4308 -1.0537 0.3737
H 1.7913 0.9095 -1.2790
H 2.9749 -1.2636 0.2506
H 3.7753 0.1720 -0.3847
H 3.0015 1.4867 1.4429
H 3.6907 -0.1086 3.1077
H 2.5505 -1.3147 2.5139
H 1.8134 1.2960 3.9173
H 1.4004 -0.3288 4.4664
H -0.4307 0.9598 2.9742
H -0.0238 -0.6924 2.5196

C=C(N[C@H](B(O)O)C1CCCC1)[C@H]1[C@@H]([N+](=O)[O-])CCC[C@H]1N(C)C, C16H30BN3O4

Frequencies (harmonic, cm-1): 11, 18, 31, 36, 50, 63, 65, 75, 91, 97, 106, 119, 128, 163, 174, 215, 223, 233, 245, 252, 258, 281, 293, 328, 329, 335, 345, 402, 414, 418, 422, 445, 491, 502, 517, 523, 547, 569, 575, 593, 624, 651, 685, 722, 728, 732, 773, 782, 796, 831, 838, 844, 856, 877, 894, 897, 912, 918, 934, 950, 958, 964, 969, 1008, 1012, 1028, 1032, 1049, 1052, 1072, 1086, 1097, 1115, 1118, 1121, 1129, 1131, 1143, 1175, 1180, 1200, 1205, 1217, 1229, 1245, 1251, 1255, 1272, 1288, 1296, 1300, 1314, 1317, 1328, 1334, 1341, 1345, 1347, 1348, 1352, 1361, 1377, 1381, 1391, 1395, 1406, 1410, 1427, 1430, 1447, 1476, 1481, 1489, 1492, 1494, 1496, 1500, 1502, 1505, 1507, 1515, 1523, 1524, 1531, 1606, 1676, 2938, 2945, 2992, 2993, 3021, 3022, 3038, 3041, 3043, 3047, 3059, 3063, 3068, 3070, 3080, 3083, 3085, 3095, 3097, 3098, 3100, 3110, 3112, 3118, 3165, 3176, 3267, 3603, 3857, 3872
Zero-point energy: 1238.4 kJ/mol
Entropy at 298.15 K (vibrations below 60 cm^-1 counted as 60): 708.4 J/(mol K)
Rotational constants (GHz): 0.294, 0.194, 0.145

54
C=C(N[C@H](B(O)O)C1CCCC1)[C@H]1[C@@H]([N+](=O)[O-])CCC[C@H]1N(C)C
C 2.6642 0.2143 0.5706
C 1.4063 -0.2623 0.5885
N 0.3133 0.4400 0.0835
C 0.4524 1.8741 -0.1950
B 0.7161 2.6718 1.1544
O 1.7756 3.5233 1.2472
O -0.1925 2.4407 2.1466
C -0.8126 2.3588 -0.8964
C -1.1133 1.6734 -2.2301
C -2.1191 2.6204 -2.8765
C -1.5477 4.0131 -2.5757
C -0.7614 3.8585 -1.2520
C 1.1712 -1.6541 1.1412
C 0.5315 -1.6678 2.5459
N 1.3411 -0.7846 3.4586
O 0.8332 0.2406 3.8863
O 2.4775 -1.1565 3.7019
C -0.9447 -1.3274 2.5804
C -1.7035 -2.2966 1.6703
C -1.1317 -2.3616 0.2531
C 0.3693 -2.6696 0.2956
N 1.0165 -2.9450 -0.9852
C 0.6740 -2.0309 -2.0649
C 0.7911 -4.3137 -1.4142
H 2.9071 1.2098 0.2337
H 3.4748 -0.4157 0.9003
H -0.5428 0.2554 0.5799
H 1.2848 1.9998 -0.8926
H 1.8677 3.9673 2.0920
H 0.0409 2.7507 3.0225
H -1.6648 2.1882 -0.2272
H -1.4803 0.6543 -2.1159
H -0.1968 1.6315 -2.8274
H -3.0904 2.4999 -2.3918
H -2.2592 2.4429 -3.9419
H -0.8722 4.3139 -3.3764
H -2.3243 4.7731 -2.5108
H 0.2760 4.1715 -1.3830
H -1.1773 4.4708 -0.4522
H 2.1643 -2.0856 1.2547
H 0.6898 -2.6650 2.9594
H -1.0998 -0.2885 2.2909
H -1.3119 -1.4097 3.6034
H -2.7568 -2.0175 1.6432
H -1.6567 -3.2968 2.1114
H -1.6431 -3.1485 -0.3053
H -1.3138 -1.4297 -0.2823
H 0.4641 -3.6050 0.8607
H 0.8077 -1.0009 -1.7520
H -0.3625 -2.1555 -2.4140
H 1.3347 -2.2312 -2.9076
H 1.3656 -4.4994 -2.3206
H 1.1331 -5.0071 -0.6471
H -0.2647 -4.5323 -1.6384

C#C[C@](O)(CN(C)C)OC, C7H13NO2

Frequencies (harmonic, cm-1): 56, 96, 105, 117, 158, 197, 228, 244, 258, 274, 356, 381, 406, 434, 485, 505, 561, 652, 659, 665, 697, 790, 863, 924, 1056, 1065, 1073, 1088, 1114, 1127, 1186, 1188, 1201, 1233, 1244, 1313, 1325, 1386, 1445, 1457, 1467, 1473, 1491, 1498, 1499, 1506, 1516, 1523, 1524, 2174, 2965, 2968, 3019, 3035, 3084, 3093, 3112, 3113, 3131, 3153, 3164, 3463, 3586
Zero-point energy: 515.4 kJ/mol
Entropy at 298.15 K (vibrations below 60 cm^-1 counted as 60): 440.4 J/(mol K)
Rotational constants (GHz): 2.090, 0.925, 0.761

23
C#C[C@](O)(CN(C)C)OC
C 2.5659 -2.3768 -0.4994
C 1.7534 -1.4887 -0.5447
C 0.7145 -0.4400 -0.5467
O 1.2883 0.7521 -0.9844
C 0.1563 -0.2413 0.8719
N -0.5195 1.0453 0.9657
C -1.9332 0.9549 0.6176
C -0.3648 1.6347 2.2870
O -0.3745 -0.8283 -1.3538
C -0.0436 -1.0044 -2.7243
H 3.2928 -3.1499 -0.4695
H 0.7421 1.4322 -0.5504
H 1.0066 -0.2397 1.5512
H -0.4931 -1.0858 1.1254
H -2.3630 1.9550 0.6042
H -2.0403 0.5063 -0.3643
H -2.4875 0.3474 1.3467
H -0.8253 1.0201 3.0731
H -0.8393 2.6143 2.3001
H 0.6916 1.7597 2.5155
H 0.6874 -1.8054 -2.8457
H -0.9671 -1.2773 -3.2249
H 0.3524 -0.0843 -3.1503

CN(/C=C\[SiH3])CCC#N, C6H12N2Si

Frequencies (harmonic, cm-1): 38, 83, 87, 115, 141, 156, 180, 212, 293, 360, 371, 421, 431, 575, 582, 687, 694, 717, 751, 805, 850, 948, 963, 969, 979, 986, 1014, 1055, 1098, 1152, 1190, 1228, 1253, 1325, 1366, 1389, 1413, 1435, 1467, 1472, 1501, 1505, 1529, 1648, 2212, 2222, 2259, 2296, 3034, 3066, 3067, 3106, 3114, 3120, 3136, 3140, 3161
Zero-point energy: 444.8 kJ/mol
Entropy at 298.15 K (vibrations below 60 cm^-1 counted as 60): 437.9 J/(mol K)
Rotational constants (GHz): 2.143, 0.832, 0.670

21
CN(/C=C\[SiH3])CCC#N
C 1.0965 -0.3768 -2.0854
N 0.7926 0.0704 -0.7354
C 0.3574 1.3560 -0.5630
C -0.1279 1.9778 0.5394
Si -0.3394 1.5068 2.3086
C 0.4970 -0.9388 0.2501
C -0.9718 -1.3926 0.2550
C -1.3104 -2.1831 -0.9271
N -1.5463 -2.8096 -1.8698
H 1.5803 0.4331 -2.6254
H 0.2123 -0.6951 -2.6403
H 1.7898 -1.2143 -2.0363
H 0.4519 1.9381 -1.4729
H -0.3547 3.0220 0.3525
H -0.9324 2.6615 3.0086
H 0.9391 1.1716 2.9768
H -1.2288 0.3391 2.5145
H 1.1460 -1.7950 0.0714
H 0.7420 -0.5573 1.2404
H -1.1710 -1.9942 1.1415
H -1.6223 -0.5195 0.2968